Enthalpies of isomers (computed, isolated molecules, 298.15 K):

C15H14ClN3O4 (±1 kcal/mol):

isomer: ΔH relative to the lowest isomer listed (kcal/mol)
O=[N+]([O-])c1cc2c(c(O)c1CNc1ncccc1Cl)OCCC2: 52.5
CCOc1c(OC(=O)c2[nH]c(Cl)nc2OC)ccc2c[nH]cc12: 14.0
NC(=O)[C@]1(Cl)O[C@@H]1C(=O)CCCc1cc2cncnc2cc1O: 0.0

C12H12N2O3 (±0.3 kcal/mol):

C=C(C)[C@H]1C(=O)N[C@H]1c1ccc([N+](=O)[O-])cc1: 0.1
C=C(C)[C@H]1C(=O)N[C@@H]1c1ccc([N+](=O)[O-])cc1: 0.0

C9H13Cl (±0.2 kcal/mol):

C=CC/C=C(\CCl)C1CC1: 0.3
C=CC/C=C(/CCl)C1CC1: 0.0

C10H9N3O3 (±0.7 kcal/mol):

CN(c1cccc([N+](=O)[O-])c1)c1cocn1: 86.2
COc1nc2ccccc2c([N+](=O)[O-])c1N: 61.8
O=C(c1ccoc1)c1cnc(CCO)nn1: 52.6
O=C(O)n1ncnc1[C@H](O)c1ccccc1: 0.0